# Conformers, calculated (isolated molecules, atoms numbered as in the SMILES, hydrogens last, ±0.1 kcal/mol)

## CC(C)[C@H]1N[C@H]1C#N

conformer: shape; relative energy (kcal/mol)
1: C1-C2-C4-N5 -155°; 0.00
2: C1-C2-C4-N5 -20°; 2.44
3: C1-C2-C4-N5 -9°; 2.86

## CC(C)[C@H]1N[C@@H]1C#N

1: C1-C2-C4-N5 -156°; 0.00
2: C1-C2-C4-N5 -40°; 0.86
3: C1-C2-C4-N5 77°; 0.88
4: C1-C2-C4-N5 78°; 1.53
5: C1-C2-C4-N5 -156°; 2.72

## OCCc1ccc(Oc2cnno2)cc1/C=N/O

conformer: shape | relative energy (kcal/mol)
1: H19-O1-C2-C3 -38°; O1-C2-C3-C4 -55°; C2-C3-C4-C5 -82°; C6-C7-O8-C9 -75°; C7-O8-C9-C10 -5°; hydrogen bond O1-H···N17 2.00 Å | 0.00
2: H19-O1-C2-C3 64°; O1-C2-C3-C4 -62°; C2-C3-C4-C5 96°; C6-C7-O8-C9 105°; C7-O8-C9-C10 0° | 0.15
3: H19-O1-C2-C3 173°; O1-C2-C3-C4 -67°; C2-C3-C4-C5 -88°; C6-C7-O8-C9 -118°; C7-O8-C9-C10 4° | 0.27
4: H19-O1-C2-C3 -175°; O1-C2-C3-C4 66°; C2-C3-C4-C5 88°; C6-C7-O8-C9 -78°; C7-O8-C9-C10 -3° | 0.38
5: H19-O1-C2-C3 64°; O1-C2-C3-C4 -62°; C2-C3-C4-C5 98°; C6-C7-O8-C9 -51°; C7-O8-C9-C10 163° | 0.86

## OCCc1ccc(Oc2cnno2)cc1/C=N\O

1: H19-O1-C2-C3 175°; O1-C2-C3-C4 -66°; C2-C3-C4-C5 -85°; C6-C7-O8-C9 -126°; C7-O8-C9-C10 2° | 0.00
2: H19-O1-C2-C3 179°; O1-C2-C3-C4 180°; C2-C3-C4-C5 -101°; C6-C7-O8-C9 127°; C7-O8-C9-C10 -3° | 0.67
3: H19-O1-C2-C3 -66°; O1-C2-C3-C4 62°; C2-C3-C4-C5 -99°; C6-C7-O8-C9 -73°; C7-O8-C9-C10 -4° | 0.83

## O=C(O)[C@]1(F)CCc2snnc2C1

1: O1-C2-O3-H14 179°; O1-C2-C4-F5 -180° | 0.00
2: O1-C2-O3-H14 0°; O1-C2-C4-F5 -180° | 0.05
3: O1-C2-O3-H14 0°; O1-C2-C4-F5 -3° | 0.48
4: O1-C2-O3-H14 2°; O1-C2-C4-F5 -130° | 1.33
5: O1-C2-O3-H14 -1°; O1-C2-C4-F5 18° | 2.27

## CN(/C=C/c1ccc(Cl)cc1)C[N+](=O)[O-]

1: C1-N2-C3-C4 -4°; C3-C4-C5-C6 -158°; C1-N2-C12-N13 -73°; N2-C12-N13-O14 179° | 0.00
2: C1-N2-C3-C4 -6°; C3-C4-C5-C6 -172°; C1-N2-C12-N13 -73°; N2-C12-N13-O14 177° | 0.11
3: C1-N2-C3-C4 -7°; C3-C4-C5-C6 -15°; C1-N2-C12-N13 -73°; N2-C12-N13-O14 -2° | 0.20
4: C1-N2-C3-C4 153°; C3-C4-C5-C6 -22°; C1-N2-C12-N13 -81°; N2-C12-N13-O14 -160° | 0.46
5: C1-N2-C3-C4 4°; C3-C4-C5-C6 -20°; C1-N2-C12-N13 74°; N2-C12-N13-O14 97° | 1.11